Geometry (calculated, isolated molecules, Å, at the energy minimum)

19
C7H8O4
O 3.0739 1.3247 0.0292
H -1.9317 -2.4850 0.4821
O -1.4895 2.5734 0.0614
H 0.8806 -1.4190 1.2713
H 3.9103 0.8712 -0.1354
C -1.2574 -1.6869 0.7490
O -2.7375 0.7969 -0.4851
H -1.5729 -1.0883 1.5912
C -0.3810 0.4924 -0.2949
C 2.1069 0.5325 -0.4843
H -0.7326 -1.3581 -1.3631
H 0.7820 2.2389 -0.1993
H -2.3701 2.9662 0.0252
O 2.3425 -0.5156 -1.0250
C -1.6570 1.2709 -0.2495
H 0.5750 -2.8169 0.1510
C -0.5411 -0.9804 -0.3679
C 0.2197 -1.8820 0.5540
C 0.7800 1.1652 -0.3098
SMILES: O=C(O)/C=C(/C(=O)O)C1CC1

19
C7H8O4
H 1.4228 -0.5140 -2.9921
C -0.7144 -0.1715 0.7926
O 2.3695 1.5368 -0.0328
H 2.1448 -0.7684 -0.6627
H -0.1053 2.2482 1.5523
H -3.0978 0.2441 2.7889
H -0.6627 -1.9964 -1.2401
C 0.6490 -0.5192 -2.2412
C 0.4415 0.2114 0.2131
O -1.4653 1.6619 2.1836
C 0.3664 -1.7864 -1.4870
O 0.7766 2.4607 1.1742
O -2.5716 -0.2671 2.1605
H -0.1894 0.1335 -2.4345
C 1.2692 1.4685 0.4528
C -1.5703 0.5264 1.7616
C 1.0799 -0.6633 -0.7993
H 0.9560 -2.6586 -1.7229
H -1.0989 -1.1468 0.5329
SMILES: O=C(O)/C=C(\C(=O)O)C1CC1

18
C6H7NO4
C -0.9737 0.6907 -0.2701
H 1.1680 -0.0444 3.0103
H -3.5203 1.5075 -1.9260
H 2.2073 -1.8661 1.5936
O 1.6248 0.8172 -2.0782
O -3.0353 1.3585 -1.1044
C 0.2741 0.2292 -0.3225
C 0.6200 -0.4057 2.1548
N 0.9148 -0.0605 -1.6187
H -0.4522 -0.4227 2.2738
H -1.4076 0.9064 0.6938
C -1.8039 0.9433 -1.4641
H 2.1110 0.4686 0.7637
H 0.5723 -2.2010 0.8550
C 1.2364 -1.4873 1.3176
O -1.4586 0.8119 -2.6079
C 1.1729 -0.0684 0.8037
O 0.7501 -1.1772 -2.0746
SMILES: O=C(O)/C=C(/C1CC1)[N+](=O)[O-]

23
C8H12O3
C -2.2583 1.1459 -0.9436
H -2.7041 0.9066 0.0102
C 1.1498 -1.8501 -1.1245
C 1.0200 -0.0441 2.1869
C 0.3709 0.6462 1.0668
H 1.5161 0.2283 3.9612
H -0.9624 -1.7252 -0.8312
O 2.3788 -1.5174 -0.5205
C -1.2265 2.2374 -0.9606
C -0.0606 -1.4374 -0.2859
C -0.7900 0.8128 -1.1034
H 1.0826 -2.9268 -1.3092
H -1.1637 2.8596 -1.8396
C -0.1138 0.0427 -0.0313
H 1.1319 -1.3491 -2.0937
H -0.5058 0.5013 -2.1009
O 1.0568 0.7396 3.2831
H -1.0304 2.7491 -0.0316
H -2.9028 1.0270 -1.8007
H 0.2838 1.7158 1.1862
O 1.4980 -1.1597 2.1987
H -0.0411 -1.9903 0.6506
H 2.2710 -1.6123 0.4331
SMILES: O=C(O)/C=C(\CCO)C1CC1

19
C7H9FO2
H -1.0409 -2.6359 -1.6772
H -0.3312 4.1754 -0.6604
C 0.1113 -1.4041 -0.2580
C 0.1306 2.4319 -0.1927
H 2.3307 0.8295 0.7400
O 0.8959 2.8159 0.6623
H -0.8946 0.8766 -1.3079
H 1.1097 0.6505 1.9967
H -1.7692 -0.9979 -1.3864
H 0.9603 -2.0632 -0.3549
C 1.5267 0.1939 1.1013
O -0.5785 3.2908 -0.9568
F 2.0736 -1.0297 1.4595
C -0.1555 1.0382 -0.5391
C -1.0765 -2.0157 0.4549
H -1.6612 -1.3522 1.0740
C 0.4619 -0.0001 0.0494
H -0.9747 -3.0248 0.8218
C -1.1184 -1.7791 -1.0265
SMILES: O=C(O)/C=C(\CF)C1CC1